**Electron affinities of radicals (computed, isolated molecules, 298.15 K, ±0.6 kcal/mol)**

| radical | anion | electron affinity (kcal/mol) |
| --- | --- | --- |
| COc1ccc([C](Cc2cccs2)C(=O)O)cc1 | COc1ccc([C-](Cc2cccs2)C(=O)O)cc1 | 48.7 |
| [CH2]C(=O)Oc1cc(C)ccn1 | [CH2-]C(=O)Oc1cc(C)ccn1 | 52.2 |
| [CH2]C(=O)OC(C)OC(F)(F)F | [CH2-]C(=O)OC(C)OC(F)(F)F | 52.4 |
| [O]B(O)c1coc(S(=O)(=O)c2ncccn2)c1 | O=S(=O)(c1ncccn1)c1cc(B([O-])O)co1 | 84.4 |
| COc1ccc(C(Cc2cccs2)C([O])=O)cc1 | COc1ccc(C(Cc2cccs2)C(=O)[O-])cc1 | 85.7 |
| CSC=COP([O])(=O)O | CSC=COP(=O)([O-])O | 90.8 |